**Enthalpies of homolysis (computed, gas phase, 298.15 K, ±0.02 eV)**

**CCC1CCN(C(N)=O)C1**

bond: radicals formed; enthalpy of homolysis (eV)
C-C: ethyl radical, [CH2]C + NC(=O)N1C[CH]CC1; 3.815
C-N: CCC1CC[N]C1 + N[C]=O; 3.871
C-C: methyl radical, [CH3] + [CH2]C1CCN(C(N)=O)C1; 3.886
C-H: CCC1C[CH]N(C(N)=O)C1 + hydrogen atom, [H]; 3.946
C-H: CCC1[CH]N(C(N)=O)CC1 + hydrogen atom, [H]; 3.984
C-N: CCC1CCN([C]=O)C1 + amino radical, [NH2]; 4.175
C-H: CC[C]1CCN(C(N)=O)C1 + hydrogen atom, [H]; 4.216
C-H: C[CH]C1CCN(C(N)=O)C1 + hydrogen atom, [H]; 4.285
C-H: CCC1[CH]CN(C(N)=O)C1 + hydrogen atom, [H]; 4.297
C-H: [CH2]CC1CCN(C(N)=O)C1 + hydrogen atom, [H]; 4.400
N-H: CCC1CCN(C([NH])=O)C1 + hydrogen atom, [H]; 4.654

**CSc1ccc(F)cc1**

C-S: methyl radical, [CH3] + Fc1ccc([S])cc1; 2.856
C-S: C[S] + Fc1cc[c]cc1; 3.724
C-H: [CH2]Sc1ccc(F)cc1 + hydrogen atom, [H]; 4.044
C-H: CSc1[c]cc(F)cc1 + hydrogen atom, [H]; 4.853
C-H: CSc1c[c]c(F)cc1 + hydrogen atom, [H]; 4.965
C-F: CSc1cc[c]cc1 + fluorine atom, [F]; 5.464

**C#CCCC(=O)N=CB(O)O**

C-C: C#CC[CH2] + O=[C]N=CB(O)O; 2.895
C-N: C#CCC[C]=O + [N]=CB(O)O; 3.160
C-C: C#C[CH2] + [CH2]C(=O)N=CB(O)O; 3.192
C-H: C#C[CH]CC(=O)N=CB(O)O + hydrogen atom, [H]; 3.878
C-H: C#CC[CH]C(=O)N=CB(O)O + hydrogen atom, [H]; 4.052
C-H: C#CCCC(=O)N=[C]B(O)O + hydrogen atom, [H]; 4.076
C-B: [CH]=NC(=O)CCC#C + O[B]O; 4.489
O-H: C#CCCC(=O)N=CB([O])O + hydrogen atom, [H]; 5.015
C-C: [C]#C + [CH2]CC(=O)N=CB(O)O; 5.456
C-H: [C]#CCCC(=O)N=CB(O)O + hydrogen atom, [H]; 5.793
B-O: C#CCCC(=O)N=C[B]O + hydroxyl radical, [OH]; 6.476

**CC(=O)c1nccc(S)n1**

C-S: CC(=O)c1n[c]ccn1 + sulfanyl radical, [SH]; 3.701
C-C: methyl radical, [CH3] + O=[C]c1nccc(S)n1; 3.761
S-H: CC(=O)c1nccc([S])n1 + hydrogen atom, [H]; 3.896
C-C: acetyl radical, C[C]=O + Sc1ccn[c]n1; 3.957
C-H: [CH2]C(=O)c1nccc(S)n1 + hydrogen atom, [H]; 4.139
C-H: CC(=O)c1n[c]cc(S)n1 + hydrogen atom, [H]; 4.665
C-H: CC(=O)c1nc[c]c(S)n1 + hydrogen atom, [H]; 4.983